Relaxed molecules, calculated positions (Å). Atoms in the order of the SMILES, hydrogens last

O=C[C@@H](/C=C/Oc1ccccc1)[N+](=O)[O-]

atom	x (Å)	y (Å)	z (Å)
O1	3.041	0.756	-3.503
C2	2.046	0.105	-3.673
C3	1.464	-0.763	-2.560
C4	0.283	-0.097	-1.942
C5	0.277	0.181	-0.638
O6	-0.733	0.886	-0.079
C7	-0.926	0.738	1.280
C8	-1.403	1.850	1.962
C9	-1.652	1.752	3.324
C10	-1.423	0.555	3.999
C11	-0.953	-0.549	3.300
C12	-0.707	-0.469	1.931
N13	1.036	-2.078	-3.160
O14	0.246	-2.019	-4.091
O15	1.505	-3.095	-2.683
H16	1.476	0.116	-4.614
H17	2.239	-0.993	-1.836
H18	-0.549	0.177	-2.575
H19	1.089	-0.096	0.025
H20	-1.566	2.769	1.420
H21	-2.020	2.614	3.861
H22	-1.615	0.484	5.058
H23	-0.784	-1.485	3.813
H24	-0.373	-1.336	1.381

C=C[C@@H](Cl)OC/C=C\CC(C)=O

atom	x (Å)	y (Å)	z (Å)
C1	-2.535	-0.858	-0.817
C2	-1.937	0.163	-1.423
C3	-1.150	1.206	-0.710
Cl4	-2.022	2.807	-0.937
O5	-1.027	0.896	0.623
C6	-0.210	1.791	1.384
C7	1.207	1.902	0.885
C8	2.006	0.860	0.650
C9	1.616	-0.570	0.839
C10	1.228	-1.254	-0.464
C11	0.699	-2.656	-0.336
O12	1.330	-0.697	-1.535
H13	-2.485	-0.977	0.255
H14	-3.093	-1.586	-1.387
H15	-1.993	0.293	-2.495
H16	-0.183	1.378	-1.181
H17	-0.683	2.773	1.398
H18	-0.240	1.385	2.394
H19	1.580	2.900	0.692
H20	2.996	1.046	0.255
H21	2.443	-1.142	1.266
H22	0.775	-0.674	1.527
H23	1.378	-3.271	0.255
H24	0.559	-3.090	-1.322
H25	-0.258	-2.626	0.186

CC(=O)N[C@@H]1O[C@@H]1Br

atom	x (Å)	y (Å)	z (Å)
C1	-0.672	-1.776	-1.494
C2	0.383	-0.870	-0.919
O3	1.555	-0.921	-1.224
N4	-0.096	0.044	-0.008
C5	0.760	0.925	0.656
O6	0.933	0.759	2.093
C7	0.254	1.882	1.626
Br8	-1.638	1.977	1.974
H9	-1.078	-2.418	-0.712
H10	-0.223	-2.390	-2.268
H11	-1.492	-1.194	-1.914
H12	-1.065	0.023	0.264
H13	1.679	1.110	0.122
H14	0.701	2.850	1.805